# Bond dissociation enthalpies, computed (gas phase, 298.15 K, some bonds left out, ±0.5 kcal/mol)

## NCC1COCNC1F

| bond | radicals formed | bond dissociation enthalpy (kcal/mol) |
| --- | --- | --- |
| C-N | amino radical, [NH2] + [CH2]C1COCNC1F | 85.1 |
| C-F | NCC1[CH]NCOC1 + fluorine atom, [F] | 113.7 |
| N-H | [NH]CC1COCNC1F + hydrogen atom, [H] | 98.6 |
| C-H | N[CH]C1COCNC1F + hydrogen atom, [H] | 91.2 |
| C-H | NCC1[CH]OCNC1F + hydrogen atom, [H] | 96.0 |
| C-H | NCC1CO[CH]NC1F + hydrogen atom, [H] | 92.7 |
| N-H | NCC1COC[N]C1F + hydrogen atom, [H] | 98.8 |
| C-H | NCC1COCN[C]1F + hydrogen atom, [H] | 96.7 |

## NCC1NCCCN1

| bond | radicals formed | bond dissociation enthalpy (kcal/mol) |
| --- | --- | --- |
| C-N | amino radical, [NH2] + [CH2]C1NCCCN1 | 87.5 |
| C-C | [CH2]N + [CH]1NCCCN1 | 76.9 |
| N-H | [NH]CC1NCCCN1 + hydrogen atom, [H] | 99.4 |
| C-H | N[CH]C1NCCCN1 + hydrogen atom, [H] | 92.3 |
| C-H | NC[C]1NCCCN1 + hydrogen atom, [H] | 90.9 |
| N-H | NCC1[N]CCCN1 + hydrogen atom, [H] | 94.8 |
| C-H | NCC1N[CH]CCN1 + hydrogen atom, [H] | 93.9 |
| C-H | NCC1NC[CH]CN1 + hydrogen atom, [H] | 100.8 |

## NCC=Cc1ncns1

| bond | radicals formed | bond dissociation enthalpy (kcal/mol) |
| --- | --- | --- |
| C-N | amino radical, [NH2] + [CH2]C=Cc1ncns1 | 68.3 |
| C-C | [CH2]N + [CH]=Cc1ncns1 | 95.3 |
| C-C | [CH]=CCN + [c]1ncns1 | 119.9 |
| N-H | [NH]CC=Cc1ncns1 + hydrogen atom, [H] | 100.1 |
| C-H | N[CH]C=Cc1ncns1 + hydrogen atom, [H] | 71.8 |
| C-H | NC[C]=Cc1ncns1 + hydrogen atom, [H] | 108.7 |
| C-H | NCC=[C]c1ncns1 + hydrogen atom, [H] | 105.8 |
| C-H | NCC=Cc1n[c]ns1 + hydrogen atom, [H] | 113.1 |